# Computed deprotonation enthalpies of CN(CC(F)(F)F)C(=O)CC(F)(F)F (gas phase, 298.15 K, ±0.6 kcal/mol)

ion formed: atom; deprotonation enthalpy (kcal/mol)
CN(CC(F)(F)F)C(=O)[CH-]C(F)(F)F: C; 348.7